## Reaction energies (computed, gas phase, 298.15 K, machine-learned potential, ±3 kJ/mol)

reaction: type | heat of reaction (kJ/mol) | ΔG (kJ/mol)
O=C(O)c1nc2cc([N+](=O)[O-])c(O)cc2[nH]1 + O (water) = O=C(O)c1nc2ccc(O)cc2[nH]1 + O[N+](=O)[O-] (nitric acid): reverse of the nitration of the aromatic ring with nitric acid | 135 | 126
CNC(=O)c1nc2ccc(O)cc2[nH]1 + O (water) = O=C(O)c1nc2ccc(O)cc2[nH]1 + CN (methylamine): reverse of the condensation of the acid with methylamine | 46 | 44
Cc1nc2ccc(O)cc2[nH]1 + O=CO (formic acid) = O=C(O)c1nc2ccc(O)cc2[nH]1 + C (methane): reverse of the exchange of groups with methane | -34 | -22
O=C(O)c1nc2c([N+](=O)[O-])cc(O)cc2[nH]1 + O (water) = O=C(O)c1nc2ccc(O)cc2[nH]1 + O[N+](=O)[O-] (nitric acid): reverse of the nitration of the aromatic ring with nitric acid | 103 | 98
O=Cc1cc(Cl)c2nc(Br)[nH]c2c1 + Cl (hydrogen chloride) = O=Cc1ccc2nc(Br)[nH]c2c1 + ClCl (chlorine): reverse of the chlorination of the aromatic ring | 114 | 112
O=Cc1ccc2nc(Br)[nH]c2c1[N+](=O)[O-] + O (water) = O=Cc1ccc2nc(Br)[nH]c2c1 + O[N+](=O)[O-] (nitric acid): reverse of the nitration of the aromatic ring with nitric acid | 106 | 99
O=Cc1cc([N+](=O)[O-])c2nc(Br)[nH]c2c1 + O (water) = O=Cc1ccc2nc(Br)[nH]c2c1 + O[N+](=O)[O-] (nitric acid): reverse of the nitration of the aromatic ring with nitric acid | 100 | 94
C=O (formaldehyde) + Cc1ccc2nc(Br)[nH]c2c1 = O=Cc1ccc2nc(Br)[nH]c2c1 + C (methane): reverse of the exchange of groups with methane | -57 | -48
OC(O)c1ccc2nc(C(F)(F)F)[nH]c2c1 = O=Cc1ccc2nc(C(F)(F)F)[nH]c2c1 + O (water): reverse of the hydration of the carbonyl group | 14 | -33
Cc1nc2ccc(C=O)cc2[nH]1 + FC(F)F (fluoroform) = O=Cc1ccc2nc(C(F)(F)F)[nH]c2c1 + C (methane): reverse of the exchange of groups with methane | 11 | 21
OCc1ccc2nc(C(F)(F)F)[nH]c2c1 = O=Cc1ccc2nc(C(F)(F)F)[nH]c2c1 + [H][H] (hydrogen): reverse of the hydrogenation of the C=O bond | 57 | 22
ON=Cc1ccc2nc(C(F)(F)F)[nH]c2c1 + O (water) = O=Cc1ccc2nc(C(F)(F)F)[nH]c2c1 + NO (hydroxylamine): reverse of the oxime formation | 51 | 46
O=Cc1cc2[nH]c(C3CC3)nc2cc1[N+](=O)[O-] + O (water) = O=Cc1ccc2nc(C3CC3)[nH]c2c1 + O[N+](=O)[O-] (nitric acid): reverse of the nitration of the aromatic ring with nitric acid | 106 | 100
O=Cc1ccc2nc(C3CC3)[nH]c2c1[N+](=O)[O-] + O (water) = O=Cc1ccc2nc(C3CC3)[nH]c2c1 + O[N+](=O)[O-] (nitric acid): reverse of the nitration of the aromatic ring with nitric acid | 105 | 98
CN=Cc1ccc2nc(C3CC3)[nH]c2c1 + O (water) = O=Cc1ccc2nc(C3CC3)[nH]c2c1 + CN (methylamine): reverse of the imine formation with methylamine | 18 | 13
COC(O)c1ccc2nc(C3CC3)[nH]c2c1 = O=Cc1ccc2nc(C3CC3)[nH]c2c1 + CO (methanol): reverse of the addition of methanol to the carbonyl group | 28 | -24
O=Cc1ccc2nc(C=O)[nH]c2c1 + [H][H] (hydrogen) = O=Cc1ccc2nc(CO)[nH]c2c1: reverse of the loss of hydrogen from the alcohol | -71 | -37
OCc1nc2ccc(C=NO)cc2[nH]1 + O (water) = O=Cc1ccc2nc(CO)[nH]c2c1 + NO (hydroxylamine): reverse of the oxime formation | 48 | 42
O=Cc1cc([N+](=O)[O-])c2nc(CO)[nH]c2c1 + O (water) = O=Cc1ccc2nc(CO)[nH]c2c1 + O[N+](=O)[O-] (nitric acid): reverse of the nitration of the aromatic ring with nitric acid | 106 | 100
CN=Cc1ccc2nc(CO)[nH]c2c1 + O (water) = O=Cc1ccc2nc(CO)[nH]c2c1 + CN (methylamine): reverse of the imine formation with methylamine | 18 | 13
C=O (formaldehyde) + Cc1ccc2nc(Cl)[nH]c2c1 = O=Cc1ccc2nc(Cl)[nH]c2c1 + C (methane): reverse of the exchange of groups with methane | -57 | -48
O=Cc1cc(Cl)c2nc(Cl)[nH]c2c1 + Cl (hydrogen chloride) = O=Cc1ccc2nc(Cl)[nH]c2c1 + ClCl (chlorine): reverse of the chlorination of the aromatic ring | 114 | 112
O=Cc1cc([N+](=O)[O-])c2nc(Cl)[nH]c2c1 + O (water) = O=Cc1ccc2nc(Cl)[nH]c2c1 + O[N+](=O)[O-] (nitric acid): reverse of the nitration of the aromatic ring with nitric acid | 99 | 94
ON=Cc1ccc2nc(Cl)[nH]c2c1 + O (water) = O=Cc1ccc2nc(Cl)[nH]c2c1 + NO (hydroxylamine): reverse of the oxime formation | 50 | 45
O=Cc1cc2[nH]c(F)nc2cc1[N+](=O)[O-] + O (water) = O=Cc1ccc2nc(F)[nH]c2c1 + O[N+](=O)[O-] (nitric acid): reverse of the nitration of the aromatic ring with nitric acid | 101 | 95
OCc1ccc2nc(F)[nH]c2c1 = O=Cc1ccc2nc(F)[nH]c2c1 + [H][H] (hydrogen): reverse of the hydrogenation of the C=O bond | 54 | 19
O=C(O)c1ccc2nc(F)[nH]c2c1 + O (water) = O=Cc1ccc2nc(F)[nH]c2c1 + OO (hydrogen peroxide): reverse of the oxidation of the C(=O)-H group with hydrogen peroxide | 363 | 358
OC(O)c1ccc2nc(F)[nH]c2c1 = O=Cc1ccc2nc(F)[nH]c2c1 + O (water): reverse of the hydration of the carbonyl group | 11 | -36
C=O (formaldehyde) + Cc1ccc2nc[nH]c2c1 = O=Cc1ccc2nc[nH]c2c1 + C (methane): reverse of the exchange of groups with methane | -59 | -50
OC(O)c1ccc2nc[nH]c2c1 = O=Cc1ccc2nc[nH]c2c1 + O (water): reverse of the hydration of the carbonyl group | 11 | -36
OCc1ccc2nc[nH]c2c1 = O=Cc1ccc2nc[nH]c2c1 + [H][H] (hydrogen): reverse of the hydrogenation of the C=O bond | 52 | 18
O=Cc1cc2[nH]cnc2cc1Cl + Cl (hydrogen chloride) = O=Cc1ccc2nc[nH]c2c1 + ClCl (chlorine): reverse of the chlorination of the aromatic ring | 111 | 110